Relaxed molecules: computed positions (Å); atoms in the order of the SMILES, hydrogens last

| atom | x (Å) | y (Å) | z (Å) |
| --- | --- | --- | --- |
| C1 | 2.353 | -1.261 | 2.373 |
| C2 | 2.311 | -0.475 | 1.093 |
| O3 | 3.295 | -0.061 | 0.529 |
| N4 | 1.038 | -0.271 | 0.575 |
| C5 | 0.847 | 0.397 | -0.604 |
| N6 | -0.285 | 0.641 | -1.151 |
| O7 | -1.307 | 0.095 | -0.321 |
| C8 | -2.574 | 0.308 | -0.798 |
| O9 | -3.485 | -0.124 | -0.166 |
| C10 | -2.657 | 1.086 | -2.093 |
| Cl11 | -4.334 | 1.295 | -2.595 |
| H12 | 3.097 | -0.818 | 3.028 |
| H13 | 1.389 | -1.299 | 2.877 |
| H14 | 2.668 | -2.278 | 2.142 |
| H15 | 0.225 | -0.608 | 1.061 |
| H16 | 1.734 | 0.747 | -1.109 |
| H17 | -2.115 | 0.563 | -2.874 |
| H18 | -2.200 | 2.062 | -1.966 |

Bonds of each atom but hydrogen, with their lengths:
C1: C2 1.503, H12 1.086, H13 1.088, H14 1.089
C2: C1 1.503, O3 1.207, N4 1.389
O3: C2 1.207
N4: C2 1.389, C5 1.368, H15 1.005
C5: N4 1.368, N6 1.281, H16 1.079
N6: C5 1.281, O7 1.425
O7: N6 1.425, C8 1.370
C8: O7 1.370, O9 1.190, C10 1.513
O9: C8 1.190
C10: C8 1.513, Cl11 1.763, H17 1.085, H18 1.085
Cl11: C10 1.763

Double bonds: C2=O3, C5=N6, C8=O9

SMILES: CC(=O)N/C=N\OC(=O)CCl

---

| atom | x (Å) | y (Å) | z (Å) |
| --- | --- | --- | --- |
| C1 | -0.156 | -1.667 | 2.420 |
| P2 | 0.810 | -0.256 | 1.770 |
| C3 | 0.294 | 1.051 | 2.946 |
| C4 | -0.239 | 0.251 | 0.328 |
| C5 | 0.195 | -0.474 | -0.928 |
| O6 | 1.525 | -0.225 | -1.270 |
| O7 | -0.084 | -1.823 | -0.784 |
| S8 | -0.759 | 0.071 | -2.410 |
| C9 | 0.104 | 1.476 | -3.036 |
| O10 | -2.063 | 0.487 | -1.986 |
| O11 | -0.616 | -1.007 | -3.353 |
| H12 | 0.275 | -1.988 | 3.367 |
| H13 | -1.202 | -1.395 | 2.576 |
| H14 | -0.104 | -2.492 | 1.713 |
| H15 | 0.698 | 2.014 | 2.634 |
| H16 | -0.792 | 1.123 | 3.015 |
| H17 | 0.696 | 0.821 | 3.932 |
| H18 | -1.299 | 0.074 | 0.509 |
| H19 | -0.089 | 1.322 | 0.179 |
| H20 | 2.050 | -0.368 | -0.469 |
| H21 | 0.007 | -2.229 | -1.659 |
| H22 | -0.492 | 1.817 | -3.880 |
| H23 | 0.141 | 2.242 | -2.267 |
| H24 | 1.098 | 1.174 | -3.346 |

Bonds of each atom but hydrogen, with their lengths:
C1: P2 1.829, H12 1.089, H13 1.092, H14 1.088
P2: C1 1.829, C3 1.832, C4 1.854
C3: P2 1.832, H15 1.090, H16 1.091, H17 1.089
C4: P2 1.854, C5 1.514, H18 1.090, H19 1.092
C5: C4 1.514, O6 1.396, O7 1.385, S8 1.845
O6: C5 1.396, H20 0.968
O7: C5 1.385, H21 0.969
S8: C5 1.845, C9 1.764, O10 1.433, O11 1.439
C9: S8 1.764, H22 1.088, H23 1.086, H24 1.084
O10: S8 1.433
O11: S8 1.439

Double bonds: S8=O10, S8=O11

SMILES: CP(C)CC(O)(O)S(C)(=O)=O